Conformers (computed, gas phase, atoms numbered as in the SMILES, hydrogens last, machine-learned potential, ±0.1 kcal/mol)

**CC(=O)OC/C(=N\O)c1ccncc1**

conformer: shape | ΔE (kcal/mol)
1: C1-C2-O4-C5 -177°; C2-O4-C5-C6 68°; O4-C5-C6-N7 -162°; C6-N7-O8-H20 179°; C5-C6-C9-C10 -143° | 0.00
2: C1-C2-O4-C5 179°; C2-O4-C5-C6 125°; O4-C5-C6-N7 127°; C6-N7-O8-H20 -180°; C5-C6-C9-C10 154° | 0.18
3: C1-C2-O4-C5 -179°; C2-O4-C5-C6 -173°; O4-C5-C6-N7 -127°; C6-N7-O8-H20 180°; C5-C6-C9-C10 -160° | 0.84
4: C1-C2-O4-C5 178°; C2-O4-C5-C6 -179°; O4-C5-C6-N7 98°; C6-N7-O8-H20 -180°; C5-C6-C9-C10 15° | 0.90
5: C1-C2-O4-C5 178°; C2-O4-C5-C6 178°; O4-C5-C6-N7 101°; C6-N7-O8-H20 180°; C5-C6-C9-C10 -172° | 0.92

**C/C(O)=C/C(=O)CC(=O)O**

1: C1-C2-O3-H14 -180°; C2-C4-C5-O6 0°; C4-C5-C7-C8 180°; C5-C7-C8-O9 180°; C7-C8-O10-H18 0°; hydrogen bond O3-H···O6 1.69 Å; hydrogen bond O10-H···O6 1.71 Å | 0.00
2: C1-C2-O3-H14 -180°; C2-C4-C5-O6 0°; C4-C5-C7-C8 -52°; C5-C7-C8-O9 90°; C7-C8-O10-H18 178°; hydrogen bond O3-H···O6 1.66 Å | 0.33
3: C1-C2-O3-H14 179°; C2-C4-C5-O6 0°; C4-C5-C7-C8 -74°; C5-C7-C8-O9 7°; C7-C8-O10-H18 -180°; hydrogen bond O3-H···O6 1.66 Å | 0.95
4: C1-C2-O3-H14 -180°; C2-C4-C5-O6 1°; C4-C5-C7-C8 103°; C5-C7-C8-O9 138°; C7-C8-O10-H18 -180°; hydrogen bond O3-H···O6 1.65 Å | 1.42
5: C1-C2-O3-H14 179°; C2-C4-C5-O6 0°; C4-C5-C7-C8 -64°; C5-C7-C8-O9 15°; C7-C8-O10-H18 3°; hydrogen bond O3-H···O6 1.67 Å | 5.95

18
C/C(O)=C/C(=O)CC(=O)O conformer 1, 0.00 kcal/mol
C -1.446 2.630 -1.135
C -1.133 1.210 -0.827
O -2.011 0.358 -1.328
C -0.050 0.811 -0.099
C 0.198 -0.575 0.168
O -0.561 -1.471 -0.252
C 1.424 -0.907 0.985
C 1.752 -2.359 1.319
O 2.728 -2.616 1.968
O 0.929 -3.302 0.869
H -1.497 2.762 -2.214
H -0.697 3.297 -0.720
H -2.423 2.880 -0.726
H -1.714 -0.545 -1.069
H 0.631 1.555 0.283
H 2.297 -0.494 0.478
H 1.363 -0.370 1.933
H 0.209 -2.868 0.367

18
C/C(O)=C/C(=O)CC(=O)O conformer 2, 0.33 kcal/mol
C 0.673 0.835 -2.782
C 0.889 0.041 -1.543
O 2.080 -0.531 -1.480
C -0.042 -0.097 -0.556
C 0.250 -0.884 0.612
O 1.325 -1.470 0.778
C -0.830 -1.017 1.678
C -1.355 0.330 2.095
O -2.278 0.907 1.583
O -0.639 0.848 3.110
H 1.446 1.597 -2.863
H -0.305 1.306 -2.780
H 0.762 0.182 -3.649
H 2.104 -1.030 -0.624
H -1.000 0.389 -0.648
H -0.403 -1.548 2.522
H -1.663 -1.577 1.255
H -1.014 1.719 3.293

18
C/C(O)=C/C(=O)CC(=O)O conformer 3, 0.95 kcal/mol
C -2.302 2.082 0.160
C -1.146 1.412 -0.494
O -0.664 2.079 -1.531
C -0.620 0.224 -0.082
C 0.500 -0.356 -0.772
O 1.034 0.180 -1.751
C 1.032 -1.688 -0.294
C 1.812 -1.569 0.991
O 1.923 -0.581 1.664
O 2.385 -2.746 1.310
H -2.003 3.074 0.494
H -2.662 1.506 1.007
H -3.105 2.207 -0.565
H 0.098 1.546 -1.873
H -1.039 -0.272 0.778
H 0.215 -2.389 -0.119
H 1.680 -2.109 -1.059
H 2.863 -2.600 2.137

18
C/C(O)=C/C(=O)CC(=O)O conformer 4, 1.42 kcal/mol
C -2.278 1.775 -1.083
C -1.460 0.544 -0.922
O -2.090 -0.564 -1.273
C -0.176 0.538 -0.459
C 0.542 -0.699 -0.327
O 0.049 -1.794 -0.629
C 1.962 -0.674 0.204
C 2.039 -1.127 1.641
O 2.885 -1.846 2.097
O 1.047 -0.594 2.383
H -2.554 1.894 -2.130
H -1.734 2.653 -0.749
H -3.199 1.676 -0.509
H -1.448 -1.307 -1.119
H 0.290 1.467 -0.176
H 2.578 -1.347 -0.384
H 2.377 0.332 0.155
H 1.171 -0.926 3.282